**Geometry and vibrations of CCC(F)(F)c1cc(N/C=N/O)cnc1NC, C10H14F2N4O, calculated (isolated molecules, Å, at the energy minimum)**

31
CCC(F)(F)c1cc(N/C=N/O)cnc1NC
C -0.801 0.436 -0.941
C 3.590 -2.115 -0.135
H 4.010 -4.199 -2.177
H -1.798 0.619 -3.491
C -2.505 0.437 -2.679
H 4.511 -2.304 0.408
H -2.469 2.487 2.308
C -2.073 1.599 1.815
H 1.502 0.852 1.498
H -2.812 1.253 1.093
H -2.687 -0.633 -2.633
C -0.188 0.981 0.214
N 3.283 -2.802 -1.169
H -1.406 -0.398 2.328
N -0.257 -0.577 -1.603
C 1.014 0.448 0.621
H -2.161 1.889 -1.224
H -0.991 0.831 3.527
O 4.320 -3.745 -1.392
C 1.594 -0.612 -0.083
F 0.050 2.584 1.908
H -3.441 0.947 -2.890
C -1.756 0.506 2.824
N 2.817 -1.112 0.379
C -0.855 2.048 1.038
H 1.297 -1.927 -1.754
N -2.015 0.910 -1.397
C 0.904 -1.101 -1.185
H -2.649 0.254 3.391
H 3.201 -0.650 1.181
F -1.227 3.094 0.219

Harmonic vibrations (cm^-1): 24, 51, 74, 88, 105, 120, 145, 162, 171, 197, 203, 222, 228, 264, 293, 303, 318, 332, 354, 364, 390, 438, 452, 469, 520, 538, 562, 605, 632, 650, 689, 781, 784, 805, 813, 897, 916, 950, 957, 987, 1000, 1013, 1061, 1082, 1117, 1130, 1155, 1162, 1172, 1206, 1243, 1257, 1277, 1300, 1328, 1364, 1374, 1385, 1421, 1434, 1446, 1457, 1481, 1488, 1490, 1508, 1517, 1520, 1552, 1587, 1630, 1677, 1716, 3033, 3050, 3064, 3112, 3113, 3131, 3135, 3149, 3151, 3187, 3242, 3633, 3668, 3858
Zero-point energy: 6.691 eV
Entropy at 298.15 K (vibrations below 60 cm^-1 counted as 60): 556.6 J/(mol K)
Rotational constants (GHz): 0.760, 0.253, 0.211